Bond dissociation enthalpy by substituent, calculated (gas phase, 298.15 K, machine-learned potential, ±0.02 eV):

substituent: molecule; product; bond dissociation enthalpy (eV)
fluoro: CC(=O)OC(N)C(=O)OCF; CC(=O)OC(N)[C]=O + [O]CF; 4.074
bromo: CC(=O)OC(N)C(=O)OCBr; CC(=O)OC(N)[C]=O + [O]CBr; 4.156
chloro: CC(=O)OC(N)C(=O)OCCl; CC(=O)OC(N)[C]=O + [O]CCl; 4.173
methoxy: COCOC(=O)C(N)OC(C)=O; COC[O] + CC(=O)OC(N)[C]=O; 4.238
acetoxy: CC(=O)OCOC(=O)C(N)OC(C)=O; CC(=O)OC[O] + CC(=O)OC(N)[C]=O; 4.266
methylthio: CSCOC(=O)C(N)OC(C)=O; CSC[O] + CC(=O)OC(N)[C]=O; 4.280
hydroxy: CC(=O)OC(N)C(=O)OCO; CC(=O)OC(N)[C]=O + [O]CO; 4.298
nitro: CC(=O)OC(N)C(=O)OC[N+](=O)[O-]; CC(=O)OC(N)[C]=O + [O]C[N+](=O)[O-]; 4.298
carbamoyl: CC(=O)OC(N)C(=O)OCC(N)=O; CC(=O)OC(N)[C]=O + NC(=O)C[O]; 4.324
acetyl: CC(=O)COC(=O)C(N)OC(C)=O; CC(=O)C[O] + CC(=O)OC(N)[C]=O; 4.324
mercapto: CC(=O)OC(N)C(=O)OCS; CC(=O)OC(N)[C]=O + [O]CS; 4.333
trifluoromethyl: CC(=O)OC(N)C(=O)OCC(F)(F)F; CC(=O)OC(N)[C]=O + [O]CC(F)(F)F; 4.348
amino: CC(=O)OC(N)C(=O)OCN; CC(=O)OC(N)[C]=O + NC[O]; 4.353
ethynyl: C#CCOC(=O)C(N)OC(C)=O; C#CC[O] + CC(=O)OC(N)[C]=O; 4.360
phenyl: CC(=O)OC(N)C(=O)OCc1ccccc1; CC(=O)OC(N)[C]=O + [O]Cc1ccccc1; 4.364
cyclopropyl: CC(=O)OC(N)C(=O)OCC1CC1; CC(=O)OC(N)[C]=O + [O]CC1CC1; 4.368
tert-butyl: CC(=O)OC(N)C(=O)OCC(C)(C)C; CC(=O)OC(N)[C]=O + CC(C)(C)C[O]; 4.371
cyano: CC(=O)OC(N)C(=O)OCC#N; CC(=O)OC(N)[C]=O + N#CC[O]; 4.372
hydroxymethyl: CC(=O)OC(N)C(=O)OCCO; CC(=O)OC(N)[C]=O + [O]CCO; 4.373
H: COC(=O)C(N)OC(C)=O; C[O] + CC(=O)OC(N)[C]=O; 4.380
dimethylamino: CC(=O)OC(N)C(=O)OCN(C)C; CC(=O)OC(N)[C]=O + CN(C)C[O]; 4.382
vinyl: C=CCOC(=O)C(N)OC(C)=O; C=CC[O] + CC(=O)OC(N)[C]=O; 4.384
ethyl: CCCOC(=O)C(N)OC(C)=O; CCC[O] + CC(=O)OC(N)[C]=O; 4.385
methyl: CCOC(=O)C(N)OC(C)=O; CC[O] + CC(=O)OC(N)[C]=O; 4.386
formyl: CC(=O)OC(N)C(=O)OCC=O; CC(=O)OC(N)[C]=O + [O]CC=O; 4.387
carboxy: CC(=O)OC(N)C(=O)OCC(=O)O; CC(=O)OC(N)[C]=O + [O]CC(=O)O; 4.388
acetamido: CC(=O)NCOC(=O)C(N)OC(C)=O; CC(=O)NC[O] + CC(=O)OC(N)[C]=O; 4.404
isopropyl: CC(=O)OC(N)C(=O)OCC(C)C; CC(=O)OC(N)[C]=O + CC(C)C[O]; 4.406
benzyl: CC(=O)OC(N)C(=O)OCCc1ccccc1; CC(=O)OC(N)[C]=O + [O]CCc1ccccc1; 4.426
aminomethyl: CC(=O)OC(N)C(=O)OCCN; CC(=O)OC(N)[C]=O + NCC[O]; 4.433
methoxycarbonyl: COC(=O)COC(=O)C(N)OC(C)=O; COC(=O)C[O] + CC(=O)OC(N)[C]=O; 4.453
methylsulfonyl: CC(=O)OC(N)C(=O)OCS(C)(=O)=O; CC(=O)OC(N)[C]=O + CS(=O)(=O)C[O]; 4.456

carbamoyl: NC(=O)c1cccc(Cc2ccccc2)c1; NC(=O)c1[c]c(Cc2ccccc2)ccc1 + [H]; 4.818
tert-butyl: CC(C)(C)c1cccc(Cc2ccccc2)c1; CC(C)(C)c1[c]c(Cc2ccccc2)ccc1 + [H]; 4.831
isopropyl: CC(C)c1cccc(Cc2ccccc2)c1; CC(C)c1[c]c(Cc2ccccc2)ccc1 + [H]; 4.857
2-hydroxyethyl: OCCc1cccc(Cc2ccccc2)c1; OCCc1[c]c(Cc2ccccc2)ccc1 + [H]; 4.859
vinyl: C=Cc1cccc(Cc2ccccc2)c1; C=Cc1[c]c(Cc2ccccc2)ccc1 + [H]; 4.861
methyl: Cc1cccc(Cc2ccccc2)c1; Cc1[c]c(Cc2ccccc2)ccc1 + [H]; 4.877
H: c1ccc(Cc2ccccc2)cc1; [c]1ccccc1Cc1ccccc1 + [H]; 4.881
mercapto: Sc1cccc(Cc2ccccc2)c1; Sc1[c]c(Cc2ccccc2)ccc1 + [H]; 4.894
methoxy: COc1cccc(Cc2ccccc2)c1; COc1[c]c(Cc2ccccc2)ccc1 + [H]; 4.897
cyanomethyl: N#CCc1cccc(Cc2ccccc2)c1; N#CCc1[c]c(Cc2ccccc2)ccc1 + [H]; 4.898
acetamido: CC(=O)Nc1cccc(Cc2ccccc2)c1; CC(=O)Nc1[c]c(Cc2ccccc2)ccc1 + [H]; 4.914
methoxycarbonyl: COC(=O)c1cccc(Cc2ccccc2)c1; COC(=O)c1[c]c(Cc2ccccc2)ccc1 + [H]; 4.928
bromo: Brc1cccc(Cc2ccccc2)c1; Brc1[c]c(Cc2ccccc2)ccc1 + [H]; 4.940
trifluoromethyl: FC(F)(F)c1cccc(Cc2ccccc2)c1; FC(F)(F)c1[c]c(Cc2ccccc2)ccc1 + [H]; 4.942
fluoro: Fc1cccc(Cc2ccccc2)c1; Fc1[c]c(Cc2ccccc2)ccc1 + [H]; 4.993

amino: COC(=S)CN; COC(=S)[CH]N + [H]; 3.137
dimethylamino: COC(=S)CN(C)C; COC(=S)[CH]N(C)C + [H]; 3.303
2-furyl: COC(=S)Cc1ccco1; COC(=S)[CH]c1ccco1 + [H]; 3.305
hydroxy: COC(=S)CO; COC(=S)[CH]O + [H]; 3.368
vinyl: C=CCC(=S)OC; C=C[CH]C(=S)OC + [H]; 3.374
acetamido: COC(=S)CNC(C)=O; COC(=S)[CH]NC(C)=O + [H]; 3.378
4-aminophenyl: COC(=S)Cc1ccc(N)cc1; COC(=S)[CH]c1ccc(N)cc1 + [H]; 3.448
4-methoxyphenyl: COC(=S)Cc1ccc(OC)cc1; COC(=S)[CH]c1ccc(OC)cc1 + [H]; 3.486
4-methylphenyl: COC(=S)Cc1ccc(C)cc1; COC(=S)[CH]c1ccc(C)cc1 + [H]; 3.519
4-fluorophenyl: COC(=S)Cc1ccc(F)cc1; COC(=S)[CH]c1ccc(F)cc1 + [H]; 3.536
4-chlorophenyl: COC(=S)Cc1ccc(Cl)cc1; COC(=S)[CH]c1ccc(Cl)cc1 + [H]; 3.536
phenyl: COC(=S)Cc1ccccc1; COC(=S)[CH]c1ccccc1 + [H]; 3.544
isopropenyl: C=C(C)CC(=S)OC; C=C(C)[CH]C(=S)OC + [H]; 3.545
4-cyanophenyl: COC(=S)Cc1ccc(C#N)cc1; COC(=S)[CH]c1ccc(C#N)cc1 + [H]; 3.556
phenoxy: COC(=S)COc1ccccc1; COC(=S)[CH]Oc1ccccc1 + [H]; 3.581
4-pyridyl: COC(=S)Cc1ccncc1; COC(=S)[CH]c1ccncc1 + [H]; 3.598
cyclopropyl: COC(=S)CC1CC1; COC(=S)[CH]C1CC1 + [H]; 3.668
cyano: COC(=S)CC#N; COC(=S)[CH]C#N + [H]; 3.689
formyl: COC(=S)CC=O; COC(=S)[CH]C=O + [H]; 3.699
trifluoromethoxy: COC(=S)COC(F)(F)F; COC(=S)[CH]OC(F)(F)F + [H]; 3.713
bromo: COC(=S)CBr; COC(=S)[CH]Br + [H]; 3.765
dimethylphosphino: COC(=S)CP(C)C; COC(=S)[CH]P(C)C + [H]; 3.776
methyl: CCC(=S)OC; C[CH]C(=S)OC + [H]; 3.778
cyclobutyl: COC(=S)CC1CCC1; COC(=S)[CH]C1CCC1 + [H]; 3.789
dihydroxyboryl: COC(=S)CB(O)O; COC(=S)[CH]B(O)O + [H]; 3.812
carbamoyl: COC(=S)CC(N)=O; COC(=S)[CH]C(N)=O + [H]; 3.828
allyl: C=CCCC(=S)OC; C=CC[CH]C(=S)OC + [H]; 3.839
benzyl: COC(=S)CCc1ccccc1; COC(=S)[CH]Cc1ccccc1 + [H]; 3.840
2-hydroxyethyl: COC(=S)CCCO; COC(=S)[CH]CCO + [H]; 3.840
aminomethyl: COC(=S)CCN; COC(=S)[CH]CN + [H]; 3.846
methoxymethyl: COCCC(=S)OC; COC[CH]C(=S)OC + [H]; 3.850
carboxymethyl: COC(=S)CCC(=O)O; COC(=S)[CH]CC(=O)O + [H]; 3.865
acetoxy: COC(=S)COC(C)=O; COC(=S)[CH]OC(C)=O + [H]; 3.881
silyl: COC(=S)C[SiH3]; COC(=S)[CH][SiH3] + [H]; 3.893
methylsulfinyl: COC(=S)CS(C)=O; COC(=S)[CH]S(C)=O + [H]; 3.904
methoxycarbonyl: COC(=O)CC(=S)OC; COC(=O)[CH]C(=S)OC + [H]; 3.909
2-oxopropyl: COC(=S)CCC(C)=O; COC(=S)[CH]CC(C)=O + [H]; 3.915
cyanomethyl: COC(=S)CCC#N; COC(=S)[CH]CC#N + [H]; 3.918
tert-butyl: COC(=S)CC(C)(C)C; COC(=S)[CH]C(C)(C)C + [H]; 3.944
difluoromethyl: COC(=S)CC(F)F; COC(=S)[CH]C(F)F + [H]; 3.997